## Conformers (calculated, gas phase, atoms numbered as in the SMILES, hydrogens last, ±0.004 eV)

### COc1ccc([C@@H]2CC[C@@H]2c2ccccc2)cc1

| conformer | shape | ΔE (eV) |
| --- | --- | --- |
| 1 | C1-O2-C3-C4 -1°; C5-C6-C7-C8 35°; C9-C10-C11-C12 176° | 0.000 |
| 2 | C1-O2-C3-C4 0°; C5-C6-C7-C8 -147°; C9-C10-C11-C12 -8° | 0.003 |
| 3 | C1-O2-C3-C4 0°; C5-C6-C7-C8 -175°; C9-C10-C11-C12 -35° | 0.004 |
| 4 | C1-O2-C3-C4 -1°; C5-C6-C7-C8 8°; C9-C10-C11-C12 148° | 0.004 |

### CC(C)NC(=O)N[Si](C)(C)C

| conformer | shape | ΔE (eV) |
| --- | --- | --- |
| 1 | C1-C2-N4-C5 161°; C2-N4-C5-O6 -11°; N4-C5-N7-Si8 177°; C5-N7-Si8-C9 63° | 0.000 |
| 2 | C1-C2-N4-C5 158°; C2-N4-C5-O6 5°; N4-C5-N7-Si8 -178°; C5-N7-Si8-C9 60° | 0.013 |
| 3 | C1-C2-N4-C5 169°; C2-N4-C5-O6 164°; N4-C5-N7-Si8 -176°; C5-N7-Si8-C9 61° | 0.052 |
| 4 | C1-C2-N4-C5 61°; C2-N4-C5-O6 7°; N4-C5-N7-Si8 -178°; C5-N7-Si8-C9 179° | 0.079 |
| 5 | C1-C2-N4-C5 163°; C2-N4-C5-O6 -9°; N4-C5-N7-Si8 26°; C5-N7-Si8-C9 54° | 0.082 |